Geometry (computed, gas phase, Å, at the energy minimum):

28
C11H15NO
H -0.406 -5.047 0.000
C -1.238 -4.722 0.628
H 2.657 2.634 -0.490
C 0.464 -0.045 -0.077
H 0.985 1.280 -1.708
H 0.846 3.758 -1.702
H 0.649 0.493 2.004
H -0.614 -3.084 -1.157
C -0.344 -2.312 -0.454
H -0.134 -1.678 2.857
H 0.247 4.656 -0.325
N -1.212 3.679 -1.428
C 0.373 -0.283 1.301
C -0.066 -1.498 1.793
H 0.163 -0.926 -2.003
C 0.138 3.718 -0.871
H -1.361 2.789 -1.888
H -0.095 2.453 0.915
C -0.429 -2.522 0.917
C 0.100 -1.078 -0.933
H 2.294 1.729 1.049
C 0.915 1.256 -0.627
H -2.071 -4.415 -0.006
H -1.552 -5.543 1.265
O -0.847 -3.680 1.498
H -1.893 3.726 -0.682
C 1.927 2.105 0.106
C 0.503 2.557 0.016
SMILES: COc1ccc([C@@H]2C[C@H]2CN)cc1

31
C12H17NO
H 1.562 -3.628 -1.387
H -0.589 2.344 -1.259
H 1.823 -0.929 -2.753
H -0.452 -1.765 -3.430
C -0.254 -1.607 -2.381
H 3.136 -2.853 -1.656
H -2.776 3.274 4.154
H 2.939 -1.091 0.793
C -0.841 1.671 -0.449
O -2.191 1.761 2.977
C -1.356 2.208 0.732
C -0.646 0.305 -0.615
H 2.044 0.241 0.047
C -1.497 -0.019 1.631
H -1.430 3.688 3.070
C -0.987 -0.534 0.453
C -1.684 1.356 1.779
C -0.080 -0.188 -1.897
C 2.282 -2.928 -0.966
H 3.424 -0.490 -0.806
C -2.376 3.150 3.153
H -0.080 0.562 -2.677
C 2.564 -0.695 -0.149
H -0.748 -2.290 -1.706
H -3.084 3.552 2.426
H 2.643 -3.326 -0.018
H -0.835 -1.600 0.369
H -1.491 3.276 0.813
C 1.100 -1.133 -1.961
N 1.639 -1.646 -0.742
H -1.758 -0.667 2.455
SMILES: COc1ccc([C@@H]2C[C@@H]2N(C)C)cc1

27
C11H14O2
H 0.101 -1.923 -2.260
O -3.032 -0.775 -2.384
H 1.153 -2.051 0.143
H -1.192 0.221 -2.463
C 1.800 0.970 1.518
C -3.801 0.286 -1.857
H -1.256 1.473 0.149
C 1.991 -0.358 1.153
H -3.480 1.248 -2.268
C -0.180 -0.383 0.058
C 3.888 1.067 2.621
H -4.834 0.104 -2.135
C -0.348 0.955 0.432
H 2.891 -0.888 1.423
H 0.497 2.661 1.439
H 4.461 1.809 3.167
C 0.623 1.627 1.151
C -1.690 -0.648 -2.043
H 3.678 0.217 3.273
H -2.054 -1.514 -0.079
H -3.719 0.325 -0.767
C -1.250 -1.106 -0.682
H 4.462 0.728 1.758
H -1.481 -2.826 -2.077
O 2.696 1.713 2.223
C -0.923 -1.916 -1.919
C 0.999 -1.018 0.426
SMILES: COc1ccc([C@@H]2C[C@H]2OC)cc1